**Proton affinities, computed (gas phase, 298.15 K, ±0.02 eV)**

**Cc1cccnc1N**

| ion formed | atom | proton affinity (eV) |
| --- | --- | --- |
| Cc1ccc[nH+]c1N | N | 9.940 |
| Cc1cccnc1[NH3+] | N | 9.107 |

**C=C(O)CC#CC**

| ion formed | atom | proton affinity (eV) |
| --- | --- | --- |
| C=C([OH2+])CC#CC | O | 8.037 |

**CC(C)C1CCN(O)C1**

| ion formed | atom | proton affinity (eV) |
| --- | --- | --- |
| CC(C)C1CC[NH+](O)C1 | N | 9.543 |
| CC(C)C1CCN([OH2+])C1 | O | 8.171 |

**CCc1cncnc1C**

| ion formed | atom | proton affinity (eV) |
| --- | --- | --- |
| CCc1c[nH+]cnc1C | N | 9.619 |
| CCc1cnc[nH+]c1C | N | 9.581 |

**O=C(CO)C(O)O**

| ion formed | atom | proton affinity (eV) |
| --- | --- | --- |
| OCC(=[OH+])C(O)O | O | 8.315 |
| O=C(CO)C(O)[OH2+] | O | 8.165 |
| O=C(C[OH2+])C(O)O | O | 8.066 |

**CSCC(=O)N(C)CO**

| ion formed | atom | proton affinity (eV) |
| --- | --- | --- |
| CSCC(=[OH+])N(C)CO | O | 9.377 |

**NCN1CC1B(O)O**

| ion formed | atom | proton affinity (eV) |
| --- | --- | --- |
| NC[NH+]1CC1B(O)O | N | 9.903 |
| [NH3+]CN1CC1B(O)O | N | 9.611 |

**SC1CCCCS1**

| ion formed | atom | proton affinity (eV) |
| --- | --- | --- |
| SC1CCCC[SH+]1 | S | 8.807 |
| [SH2+]C1CCCCS1 | S | 8.383 |

**COCC(Cl)Cl**

| ion formed | atom | proton affinity (eV) |
| --- | --- | --- |
| C[OH+]CC(Cl)Cl | O | 8.131 |

**C#CCP**

| ion formed | atom | proton affinity (eV) |
| --- | --- | --- |
| C#CC[PH3+] | P | 8.685 |

**NCN1CC(O)CC1=O**

| ion formed | atom | proton affinity (eV) |
| --- | --- | --- |
| NCN1CC(O)CC1=[OH+] | O | 9.725 |
| [NH3+]CN1CC(O)CC1=O | N | 9.660 |